Reaction enthalpies from bond strengths, computed (gas phase, 298.15 K, bond dissociation enthalpies in kcal/mol, ±0.5 kcal/mol):

CCc1nc(C=O)co1 + OO -> CCc1nc(C(=O)O)co1 + O; broken C-H in CCc1nc(C=O)co1 91.8, O-O in OO 50.1; formed C-O in CCc1nc(C(=O)O)co1 110.2, H-O in O 118.6; ΔH 141.9 - 228.8 = -86.9 kcal/mol

CCc1nc(CO)co1 + [H][H] -> CCc1ncco1 + CO; broken C-C in CCc1nc(CO)co1 107.1, H-H in [H][H] 104.1; formed C-H in CCc1ncco1 118.6, C-H in CO 96.0; ΔH 211.2 - 214.6 = -3.4 kcal/mol